**Tautomers, computed (gas phase, 298.15 K, ±1.4 kJ/mol)**

tautomer A: tautomer B; ΔH (A to B) (kJ/mol); ΔG (A to B) (kJ/mol)
OC(=CF)OCC1CC1: O=C(CF)OCC1CC1; -112.3; -113.3
OC(=CF)OCCl: O=C(CF)OCCl; -100.2; -101.0
OCOC(O)=CF: O=C(CF)OCO; -113.2; -113.1
O=CC(O)OCBr: O=C(CO)OCBr; -60.9; -62.2
OC=C(O)OCBr: O=C(CO)OCBr; -103.0; -103.2
O=CC(O)OCC(F)F: O=C(CO)OCC(F)F; -73.5; -73.5
OC=C(O)OCC(F)F: O=C(CO)OCC(F)F; -115.1; -114.3
O=CC(O)OCC1CC1: O=C(CO)OCC1CC1; -78.1; -79.6
OC=C(O)OCC1CC1: O=C(CO)OCC1CC1; -117.2; -113.3
OC=C(O)OCCO: O=C(CO)OCCO; -111.4; -113.2
O=CC(O)OCCO: O=C(CO)OCCO; -71.2; -74.8
OC=C(O)OCCl: O=C(CO)OCCl; -104.0; -104.3
O=CC(O)OCCl: O=C(CO)OCCl; -61.9; -63.2
OC=C(O)OCF: O=C(CO)OCF; -104.6; -104.3
O=CC(O)OCF: O=C(CO)OCF; -62.5; -63.1
OC=C(O)OCS: O=C(CO)OCS; -116.0; -115.6
O=CC(O)OCS: O=C(CO)OCS; -73.8; -74.0
OOC=C(O)OCCl: O=C(COO)OCCl; -92.9; -90.5
OC(C=S)OCBr: O=C(CS)OCBr; -98.9; -101.3
OC(=CS)OCBr: O=C(CS)OCBr; -80.5; -82.8